## Deprotonation enthalpies (computed, isolated molecules, 298.15 K, ±0.02 eV)

### CCCC(C#N)C=O

ion formed	atom	deprotonation enthalpy (eV)
CCC[C-](C#N)C=O	C	14.441

### CCCC(C=O)C1CC1

ion formed	atom	deprotonation enthalpy (eV)
CCC[C-](C=O)C1CC1	C	15.663

### CN(C)C(C=O)CS

ion formed	atom	deprotonation enthalpy (eV)
CN(C)C(C=O)C[S-]	S	14.977
CN(C)[C-](C=O)CS	C	15.306

### CN(C)CCC=O

ion formed	atom	deprotonation enthalpy (eV)
CN(C)C[CH-]C=O	C	15.607

### COC(=O)C(C)C=O

ion formed	atom	deprotonation enthalpy (eV)
COC(=O)[C-](C)C=O	C	14.720

### COCCC(C)C=O

ion formed	atom	deprotonation enthalpy (eV)
COCC[C-](C)C=O	C	15.706

### CP(C)CC(C=O)C=O

ion formed	atom	deprotonation enthalpy (eV)
CP(C)C[C-](C=O)C=O	C	14.207

### CSCC(F)C=O

ion formed	atom	deprotonation enthalpy (eV)
CSC[C-](F)C=O	C	15.309